Conformers, calculated (gas phase, atoms numbered as in the SMILES, hydrogens last, ±0.4 kJ/mol)

C[C@H]1N[C@H](Cl)[C@@H](C(F)F)C[C@@](C#N)([C@@H](CO)C(C)(C)C)S1

{"conformer": "1", "shape": "C4-C6-C7-F8 67°; C10-C11-C14-C15 44°; C11-C14-C15-O16 59°; C14-C15-O16-H35 -33°; C11-C14-C17-C18 154°", "energy_above_the_lowest_kj_per_mol": 0.00}
{"conformer": "2", "shape": "C4-C6-C7-F8 -176°; C10-C11-C14-C15 49°; C11-C14-C15-O16 -88°; C14-C15-O16-H35 -178°; C11-C14-C17-C18 -83°", "energy_above_the_lowest_kj_per_mol": 0.94}
{"conformer": "3", "shape": "C4-C6-C7-F8 68°; C10-C11-C14-C15 -86°; C11-C14-C15-O16 52°; C14-C15-O16-H35 -102°; C11-C14-C17-C18 161°", "energy_above_the_lowest_kj_per_mol": 1.59}
{"conformer": "4", "shape": "C4-C6-C7-F8 -175°; C10-C11-C14-C15 -76°; C11-C14-C15-O16 -173°; C14-C15-O16-H35 167°; C11-C14-C17-C18 153°", "energy_above_the_lowest_kj_per_mol": 16.17}

C[C@H]1N[C@](F)(B(O)OC(N)=O)[C@H](C)[C@H]1[P@@](C)CF

{"conformer": "1", "shape": "N3-C4-B6-O7 -29°; C4-B6-O7-H24 -179°; C4-B6-O8-C9 179°; B6-O8-C9-N10 -180°; O8-C9-N10-H25 -175°; hydrogen bond O7-H···O11 1.83 Å", "energy_above_the_lowest_kj_per_mol": 0.00}
{"conformer": "2", "shape": "N3-C4-B6-O7 -31°; C4-B6-O7-H24 -178°; C4-B6-O8-C9 179°; B6-O8-C9-N10 179°; O8-C9-N10-H25 -6°; hydrogen bond O7-H···O11 1.83 Å", "energy_above_the_lowest_kj_per_mol": 13.55}
{"conformer": "3", "shape": "N3-C4-B6-O7 -30°; C4-B6-O7-H24 -179°; C4-B6-O8-C9 179°; B6-O8-C9-N10 -180°; O8-C9-N10-H25 -7°; hydrogen bond O7-H···O11 1.82 Å", "energy_above_the_lowest_kj_per_mol": 17.01}
{"conformer": "4", "shape": "N3-C4-B6-O7 145°; C4-B6-O7-H24 177°; C4-B6-O8-C9 -177°; B6-O8-C9-N10 180°; O8-C9-N10-H25 178°; hydrogen bond O7-H···O11 1.85 Å", "energy_above_the_lowest_kj_per_mol": 19.13}
{"conformer": "5", "shape": "N3-C4-B6-O7 128°; C4-B6-O7-H24 -3°; C4-B6-O8-C9 -177°; B6-O8-C9-N10 -14°; O8-C9-N10-H25 175°; hydrogen bond N10-H···O7 1.97 Å", "energy_above_the_lowest_kj_per_mol": 21.41}

C[C@H]1N[C@](F)(B(O)OC(N)=O)[C@H](C)[C@@H]1[P@@](C)CF

{"conformer": "1", "shape": "N3-C4-B6-O7 -145°; C4-B6-O7-H24 -176°; C4-B6-O8-C9 176°; B6-O8-C9-N10 -178°; O8-C9-N10-H25 177°; hydrogen bond O7-H···O11 1.83 Å", "energy_above_the_lowest_kj_per_mol": 0.00}
{"conformer": "2", "shape": "N3-C4-B6-O7 17°; C4-B6-O7-H24 177°; C4-B6-O8-C9 -176°; B6-O8-C9-N10 178°; O8-C9-N10-H25 -8°; hydrogen bond O7-H···O11 1.84 Å", "energy_above_the_lowest_kj_per_mol": 8.07}
{"conformer": "3", "shape": "N3-C4-B6-O7 -146°; C4-B6-O7-H24 -176°; C4-B6-O8-C9 176°; B6-O8-C9-N10 -179°; O8-C9-N10-H25 178°; hydrogen bond O7-H···O11 1.84 Å", "energy_above_the_lowest_kj_per_mol": 9.11}
{"conformer": "4", "shape": "N3-C4-B6-O7 132°; C4-B6-O7-H24 -4°; C4-B6-O8-C9 -178°; B6-O8-C9-N10 -13°; O8-C9-N10-H25 14°; hydrogen bond N10-H···O7 1.96 Å", "energy_above_the_lowest_kj_per_mol": 21.93}
{"conformer": "5", "shape": "N3-C4-B6-O7 -173°; C4-B6-O7-H24 -179°; C4-B6-O8-C9 30°; B6-O8-C9-N10 -149°; O8-C9-N10-H25 177°; hydrogen bond N3-H···O11 2.14 Å", "energy_above_the_lowest_kj_per_mol": 30.41}

C[C@H]1N[C@](F)(B(O)OC(N)=O)[C@@H](C)[C@@H]1[P@@](C)CF

{"conformer": "1", "shape": "N3-C4-B6-O7 -121°; C4-B6-O7-H24 179°; C4-B6-O8-C9 180°; B6-O8-C9-N10 -178°; O8-C9-N10-H25 8°; hydrogen bond O7-H···O11 1.85 Å", "energy_above_the_lowest_kj_per_mol": 0.00}
{"conformer": "2", "shape": "N3-C4-B6-O7 -114°; C4-B6-O7-H24 178°; C4-B6-O8-C9 -179°; B6-O8-C9-N10 -178°; O8-C9-N10-H25 6°; hydrogen bond O7-H···O11 1.84 Å", "energy_above_the_lowest_kj_per_mol": 6.24}
{"conformer": "3", "shape": "N3-C4-B6-O7 172°; C4-B6-O7-H24 179°; C4-B6-O8-C9 -179°; B6-O8-C9-N10 -180°; O8-C9-N10-H25 -180°; hydrogen bond O7-H···O11 1.84 Å", "energy_above_the_lowest_kj_per_mol": 17.63}
{"conformer": "4", "shape": "N3-C4-B6-O7 -38°; C4-B6-O7-H24 5°; C4-B6-O8-C9 28°; B6-O8-C9-N10 -136°; O8-C9-N10-H25 -169°", "energy_above_the_lowest_kj_per_mol": 27.62}
{"conformer": "5", "shape": "N3-C4-B6-O7 -24°; C4-B6-O7-H24 -178°; C4-B6-O8-C9 21°; B6-O8-C9-N10 -139°; O8-C9-N10-H25 172°", "energy_above_the_lowest_kj_per_mol": 35.97}

C[C@H]1N[C@H](N(C)C)N(CO)[C@]1(Sc1nncs1)B(O)OC#N

{"conformer": "1", "shape": "N3-C4-N5-C6 -47°; C4-N8-C9-O10 170°; N8-C9-O10-H37 154°; N8-C11-S12-C13 -61°; C11-S12-C13-N14 -85°; hydrogen bond O19-H···N14 1.92 Å", "energy_above_the_lowest_kj_per_mol": 0.00}
{"conformer": "2", "shape": "N3-C4-N5-C6 -69°; C4-N8-C9-O10 -94°; N8-C9-O10-H37 -59°; N8-C11-S12-C13 49°; C11-S12-C13-N14 -70°", "energy_above_the_lowest_kj_per_mol": 20.05}

C[C@H]1N[C@H](N(C)C)N(CO)[C@@]1(Sc1nncs1)B(O)OC#N

{"conformer": "1", "shape": "N3-C4-N5-C6 168°; C4-N8-C9-O10 -57°; N8-C9-O10-H37 69°; N8-C11-S12-C13 76°; C11-S12-C13-N14 -68°; hydrogen bond O19-H···N8 2.14 Å", "energy_above_the_lowest_kj_per_mol": 0.00}
{"conformer": "2", "shape": "N3-C4-N5-C6 72°; C4-N8-C9-O10 91°; N8-C9-O10-H37 95°; N8-C11-S12-C13 52°; C11-S12-C13-N14 -62°; hydrogen bond O10-H···O19 2.19 Å", "energy_above_the_lowest_kj_per_mol": 2.92}
{"conformer": "3", "shape": "N3-C4-N5-C6 -69°; C4-N8-C9-O10 -119°; N8-C9-O10-H37 55°; N8-C11-S12-C13 -51°; C11-S12-C13-N14 -74°", "energy_above_the_lowest_kj_per_mol": 5.10}
{"conformer": "4", "shape": "N3-C4-N5-C6 73°; C4-N8-C9-O10 -140°; N8-C9-O10-H37 48°; N8-C11-S12-C13 102°; C11-S12-C13-N14 126°", "energy_above_the_lowest_kj_per_mol": 9.02}